Calculated conformers of C=CC(F)(F)c1cncnc1 (gas phase, atoms numbered as in the SMILES, hydrogens last, ±0.1 kcal/mol)

conformer	shape	ΔE (kcal/mol)
1	C1-C2-C3-F4 -123°; C2-C3-C6-C7 -89°	0.00
2	C1-C2-C3-F4 8°; C2-C3-C6-C7 -93°	0.46

17
C=CC(F)(F)c1cncnc1 conformer 1, 0.00 kcal/mol
C -0.7923 -0.5402 2.1613
C 0.3769 0.0910 2.1270
C 1.0667 0.5287 0.8736
F 2.3105 -0.0393 0.8525
F 1.2771 1.8776 0.9534
C 0.3676 0.2198 -0.4170
C 0.5767 -0.9768 -1.0891
N -0.0520 -1.2688 -2.2279
C -0.8950 -0.3412 -2.6816
N -1.1735 0.8373 -2.1245
C -0.5338 1.1088 -0.9868
H -1.2341 -0.8273 3.1035
H -1.3353 -0.7857 1.2598
H 0.9197 0.3365 3.0306
H 1.2707 -1.7140 -0.7076
H -1.4088 -0.5696 -3.6053
H -0.7410 2.0634 -0.5218

17
C=CC(F)(F)c1cncnc1 conformer 2, 0.46 kcal/mol
C -2.6441 0.5367 1.1474
C -1.9570 0.0873 0.1031
C -0.8511 -0.9166 0.2123
F -0.7844 -1.4128 1.4763
F -1.1351 -1.9714 -0.6076
C 0.4931 -0.3564 -0.1655
C 1.0002 -0.4627 -1.4523
N 2.1717 0.0744 -1.7984
C 2.8266 0.7148 -0.8318
N 2.4432 0.8710 0.4368
C 1.2689 0.3329 0.7585
H -2.4454 0.1785 2.1462
H -3.4213 1.2742 1.0176
H -2.1410 0.4441 -0.9015
H 0.4601 -0.9981 -2.2214
H 3.7753 1.1571 -1.1032
H 0.9402 0.4469 1.7833